# Calculated enthalpies of isomers (gas phase, 298.15 K, machine-learned potential, ±0.3 kcal/mol)

## C6H10FN

isomer: ΔH relative to the lowest isomer listed (kcal/mol)
CN(C)C=C=CCF: 23.4
NCCC=C=CCF: 14.9
NC/C=C/C=C/CF: 0.0

## C3H2BrClN4O

O/N=C/n1nc(Br)nc1Cl: 0.0
O/N=C\n1nc(Br)nc1Cl: 0.3

## C6H11NS

CSCC(=N)C1CC1: 26.1
CC(C)(C)CN=C=S: 0.0
C#CCC[C@@H](S)CN: 40.0
C1C[C@@H]2NCS[C@@H]2C1: 3.7
C#CC[C@@H](N)CSC: 40.2
C1CN[C@@H]2C[C@@H]2SC1: 26.1
C1C[C@@H]2CSC[C@@H]2N1: 2.5
CC#C[C@@H](N)CSC: 39.0
C=C(SCN)C1CC1: 34.9
NC/C(=C/S)C1CC1: 34.2
C=C(C)[C@@H]1N[C@H]1SC: 36.3
CC#CC[C@@H](N)SC: 36.7

## C12H12N4O3S

C(=N\[C@@]1(OCc2ccccc2)CCOO1)/c1nnsn1: 0.0
C(=N/[C@@]1(OCc2ccccc2)CCOO1)/c1nnsn1: 3.3